**(AlAs)2 clusters (machine-learned potential, ±0.05 eV), calculated**

| isomer | shape | neighbours per atom | relative energy (eV) |
| --- | --- | --- | --- |
| A | flat | 2.5 | 0.0 |
| B | flat | 2.0 | 0.3 |
| C | flat | 2.0 | 0.4 |
| D | flat | 2.5 | 0.5 |
| E | flattened | 2.0 | 0.5 |
| F | flat | 2.0 | 0.9 |

Isomer A (Å):
atom,x,y,z
As,0.457,0.226,-0.787
Al,0.964,-1.261,-2.865
As,0.354,-2.037,-0.453
Al,-0.156,-0.549,1.624

Neighbours:
Al: 2 with 2 As
As: 2 with 2 Al and 1 As

Isomer B (Å):
Al (0.87, -0.91, 1.48); As (-1.03, -1.89, 2.53); Al (-1.52, -0.67, 0.55); As (0.38, 0.31, -0.50)

Neighbours:
Al: 2 with 2 As
As: 2 with 2 Al

Isomer C (Å):
Al 1.597 -0.215 1.697
Al -0.462 1.324 0.857
As -0.143 -1.078 -0.143
As -1.464 0.455 -1.176

Neighbours:
Al: 1 with 1 As, 1 with 2 As
As: 1 with 2 Al and 1 As, 1 with 1 Al and 1 As

**(BeCl2)5 clusters (machine-learned potential, ±0.05 eV)**

isomer	shape	neighbours per atom	relative energy (eV)
A	long	2.4	0.0
B	long	2.3	0.4
C	flattened	2.3	0.5

Isomer A (Å):
atom,x,y,z
Cl,1.368,-1.852,-0.364
Be,1.019,0.118,-0.696
Cl,-0.504,-0.071,-2.019
Cl,-0.934,-3.460,-2.335
Cl,0.582,1.185,0.952
Be,-0.124,-1.979,-1.656
Be,4.402,6.424,2.302
Cl,1.830,4.178,-0.049
Cl,2.610,1.148,-1.374
Be,2.182,2.219,0.282
Cl,2.861,5.373,2.961
Cl,5.149,7.929,3.001
Cl,4.913,5.414,0.680
Be,3.322,4.317,1.292
Cl,3.700,2.366,1.606

Neighbours:
Be: 3 with 4 Cl, 2 with 3 Cl
Cl: 8 with 2 Be, 2 with 1 Be

Isomer B (Å):
15
Be5Cl10
Cl      1.817      1.326      0.528
Cl      2.315     -1.811      1.821
Be      2.291     -0.598      0.468
Be      4.599      1.549     -3.584
Cl      2.722     -0.849     -1.449
Cl      0.185      1.952     -5.877
Cl      3.165      0.956     -4.812
Be      0.633      3.880     -5.989
Cl      0.004      5.140     -7.138
Cl      6.371      1.445     -3.995
Cl      0.731      1.589     -2.614
Be      2.287      1.143     -1.429
Be      1.542      2.083     -4.384
Cl      3.915      2.260     -1.868
Cl      1.942      4.075     -4.515

Neighbours:
Be: 3 with 3 Cl, 2 with 4 Cl
Cl: 7 with 2 Be, 3 with 1 Be

Isomer C (Å):
Be (1.33, 0.26, -0.55); Cl (-0.86, -0.73, 1.91); Be (-0.48, -2.16, 0.58); Be (3.75, 1.13, -0.32); Cl (-0.28, 1.46, -0.58); Be (-3.17, 2.56, 2.07); Cl (-1.23, 2.49, 2.47); Be (-1.35, 1.04, 1.06); Cl (5.43, 1.78, -0.15); Cl (0.80, -1.66, -0.83); Cl (-3.34, 1.17, 0.67); Cl (2.49, 0.54, 1.10); Cl (-4.45, 3.64, 2.79); Cl (-1.19, -3.83, 0.71); Cl (2.67, 0.83, -1.96)

Neighbours:
Be: 3 with 3 Cl, 2 with 4 Cl
Cl: 7 with 2 Be, 3 with 1 Be

**(KCl)4 clusters (machine-learned potential, ±0.05 eV)**

isomer,shape,neighbours per atom,relative energy (eV)
A,round,3.0,0.0
B,flat,2.5,0.8
C,long,2.5,0.8
D,long,2.8,0.9
E,long,2.8,0.9

Isomer A (Å):
K -4.082 0.359 -1.069
K -2.464 3.082 1.526
Cl -2.038 2.480 -1.339
Cl -2.058 -1.668 -0.332
K -0.032 0.481 -0.486
Cl -4.601 1.050 1.760
Cl -0.375 1.166 2.371
K -2.494 -0.894 2.489

Neighbours:
Cl: 4 with 3 K
K: 4 with 3 Cl

Isomer B (Å):
8
K4Cl4
K       1.943      0.441      0.486
Cl      3.575      2.848      0.374
K       1.227      4.356     -0.016
Cl     -0.573      2.103      0.060
K      -2.179     -0.366      0.395
Cl     -3.806     -2.763      0.650
K      -1.460     -4.268      1.067
Cl      0.335     -2.020      0.837

Neighbours:
Cl: 2 with 2 K, 2 with 3 K
K: 2 with 3 Cl, 2 with 2 Cl

Isomer C (Å):
K (3.41, -0.06, -0.91); K (0.30, 2.42, -1.35); Cl (-2.30, 1.69, -0.15); K (-1.69, -1.20, -0.84); Cl (0.84, -0.45, -2.16); K (-2.87, 0.68, 2.49); Cl (2.97, 2.64, -0.23); Cl (-2.32, -2.02, 1.87)

Neighbours:
Cl: 2 with 3 K, 2 with 2 K
K: 2 with 2 Cl, 2 with 3 Cl

**(LiNa)3 clusters (±0.5 kcal/mol)**

isomer  shape      relative energy (kcal/mol)
A       flattened  0
B       flattened  3
C       flattened  4
D       flat       5

Isomer A (Å):
Li -0.886 0.348 -0.922
Li 0.724 0.340 1.168
Li 0.362 2.835 -0.211
Na -2.176 1.284 1.734
Na 2.124 0.059 -1.585
Na -0.595 -2.393 0.505

Isomer B (Å):
atom,x,y,z
Na,-2.796,0.837,-1.573
Li,-1.612,1.690,1.475
Li,-0.011,1.942,-0.863
Na,1.773,4.281,-1.808
Na,-0.672,2.614,-3.815
Li,0.844,3.507,1.345

Isomer C (Å):
atom,x,y,z
Na,-2.598,0.260,0.320
Li,2.518,0.323,-0.507
Na,0.503,2.470,0.676
Li,-0.823,-1.868,-1.199
Na,2.139,-2.928,-0.472
Li,0.347,-0.629,1.013

**(MgO)5 clusters (±0.05 eV)**

| isomer | shape | neighbours per atom | relative energy (eV) |
| --- | --- | --- | --- |
| A | compact | 2.8 | 0.0 |
| B | compact | 3.2 | 0.8 |
| C | flat | 2.6 | 1.0 |
| D | flat | 2.4 | 1.1 |
| E | flat | 2.0 | 1.3 |
| F | compact | 2.6 | 2.5 |
| G | compact | 2.8 | 3.1 |

Isomer A (Å):
atom,x,y,z
Mg,-0.246,-0.936,2.022
O,-1.995,0.265,-1.252
Mg,-0.201,-0.106,-0.905
O,0.697,0.222,0.815
Mg,-0.326,-2.868,0.371
O,-1.785,-1.818,1.171
Mg,-2.747,-0.768,-0.005
O,0.922,-2.451,1.779
Mg,1.751,-1.353,0.456
O,0.607,-1.898,-0.999

Neighbours:
Mg: 4 with 3 O, 1 with 2 O
O: 4 with 3 Mg, 1 with 2 Mg

Isomer B (Å):
atom,x,y,z
Mg,1.787,0.758,-1.350
Mg,1.313,0.251,1.260
Mg,-0.215,-0.915,-2.038
O,-1.655,-0.796,-0.881
O,0.233,0.853,-2.350
O,1.131,-1.018,-0.418
O,1.386,1.742,0.165
Mg,-0.590,1.009,-0.338
O,-0.489,0.077,1.637
Mg,-0.690,-1.421,0.571

Neighbours:
Mg: 4 with 3 O, 1 with 4 O
O: 4 with 3 Mg, 1 with 4 Mg

Isomer C (Å):
O 2.999 1.602 1.649
O 1.599 0.286 -0.484
Mg -1.988 -0.928 1.532
O -3.660 -1.766 1.511
Mg -3.354 -2.095 -0.242
O -0.325 -0.092 1.596
Mg -0.078 -0.502 -0.334
O -1.711 -1.361 -0.559
Mg 3.144 1.186 -0.106
Mg 1.340 0.740 1.604

Neighbours:
Mg: 3 with 3 O, 2 with 2 O
O: 3 with 3 Mg, 2 with 2 Mg

**(SiC2)2 clusters (±0.05 eV)**

| isomer | shape | neighbours per atom | relative energy (eV) |
| --- | --- | --- | --- |
| A | straight | 1.7 | 0.0 |
| B | flattened | 2.0 | 0.2 |
| C | flat | 2.7 | 0.4 |
| D | flat | 2.7 | 0.5 |
| E | flat | 2.3 | 0.5 |
| F | flat | 2.3 | 0.7 |
| G | flat | 2.3 | 0.8 |

Isomer A (Å):
Si (0.65, -0.67, -8.07); C (2.09, -1.37, -2.74); C (1.42, -1.05, -5.20); Si (2.53, -1.59, -1.09); C (1.76, -1.21, -3.96); C (1.09, -0.89, -6.42)

Neighbours:
C: 2 with 1 C and 1 Si, 2 with 2 C
Si: 2 with 1 C

Isomer B (Å):
Si (-3.99, 0.20, 1.68); C (-2.47, 1.19, 2.15); C (-2.68, 0.50, -0.74); Si (-1.14, 1.41, -0.17); C (-3.18, -0.32, 0.07); C (-1.95, 2.04, 1.40)

Neighbours:
C: 4 with 1 C and 1 Si
Si: 2 with 2 C

Isomer C (Å):
Si -0.152 -1.491 -1.431
C 1.557 -1.417 -0.219
C 1.323 -0.610 -2.343
Si 3.031 -0.534 -1.131
C 2.344 -0.052 -2.855
C 0.536 -1.977 0.293

Neighbours:
C: 2 with 1 C and 2 Si, 2 with 1 C and 1 Si
Si: 2 with 3 C